# Computed conformers (isolated molecules, atoms numbered as in the SMILES, hydrogens last, ±0.1 kcal/mol)

## CC(=O)C[C@H](C)N(N)C#Cc1cc(C)cc([C@@H](O)C(F)(F)F)c1

{"conformer": "1", "shape": "C1-C2-C4-C5 -146°; C2-C4-C5-C6 -160°; C4-C5-N7-N8 -47°; C5-N7-N8-H33 -84°; C15-C16-C17-O18 -33°", "relative_energy_kcal_per_mol": 0.00}
{"conformer": "2", "shape": "C1-C2-C4-C5 79°; C2-C4-C5-C6 -176°; C4-C5-N7-N8 -75°; C5-N7-N8-H33 101°; C15-C16-C17-O18 -57°", "relative_energy_kcal_per_mol": 0.98}
{"conformer": "3", "shape": "C1-C2-C4-C5 171°; C2-C4-C5-C6 -73°; C4-C5-N7-N8 -166°; C5-N7-N8-H33 70°; C15-C16-C17-O18 -31°", "relative_energy_kcal_per_mol": 1.53}
{"conformer": "4", "shape": "C1-C2-C4-C5 169°; C2-C4-C5-C6 -69°; C4-C5-N7-N8 -67°; C5-N7-N8-H33 -139°; C15-C16-C17-O18 -39°", "relative_energy_kcal_per_mol": 1.57}
{"conformer": "5", "shape": "C1-C2-C4-C5 83°; C2-C4-C5-C6 53°; C4-C5-N7-N8 -60°; C5-N7-N8-H33 -96°; C15-C16-C17-O18 -29°", "relative_energy_kcal_per_mol": 1.67}

## Clc1cnc(/N=N/[C@H]2NS[C@H]3CCCC[C@@H]23)nc1

{"conformer": "1", "shape": "N4-C5-N6-N7 -54°; N6-N7-C8-N9 127°; S10 on C11 axial; C8 on C16 equatorial", "relative_energy_kcal_per_mol": 0.00}
{"conformer": "2", "shape": "N4-C5-N6-N7 59°; N6-N7-C8-N9 133°; S10 on C11 axial; C8 on C16 equatorial", "relative_energy_kcal_per_mol": 0.49}
{"conformer": "3", "shape": "N4-C5-N6-N7 -52°; N6-N7-C8-N9 130°", "relative_energy_kcal_per_mol": 1.26}

## Clc1cnc(/N=N/[C@H]2NS[C@@H]3CCCC[C@@H]23)nc1

{"conformer": "1", "shape": "N4-C5-N6-N7 -133°; N6-N7-C8-N9 -1°; S10 on C11 equatorial; C8 on C16 equatorial", "relative_energy_kcal_per_mol": 0.00}
{"conformer": "2", "shape": "N4-C5-N6-N7 -131°; N6-N7-C8-N9 121°; S10 on C11 equatorial; C8 on C16 equatorial", "relative_energy_kcal_per_mol": 0.88}

## CC[C@H]1COC(=O)[C@H]1F

{"conformer": "1", "shape": "C1-C2-C3-C4 -180°", "relative_energy_kcal_per_mol": 0.00}
{"conformer": "2", "shape": "C1-C2-C3-C4 62°", "relative_energy_kcal_per_mol": 0.34}
{"conformer": "3", "shape": "C1-C2-C3-C4 73°", "relative_energy_kcal_per_mol": 0.53}
{"conformer": "4", "shape": "C1-C2-C3-C4 -55°", "relative_energy_kcal_per_mol": 0.74}
{"conformer": "5", "shape": "C1-C2-C3-C4 168°", "relative_energy_kcal_per_mol": 1.31}